# Conformers of O=C(NC1(C#Cc2nnn[nH]2)CCNCC1)c1cccc(O)c1 (calculated, isolated molecules, atoms numbered as in the SMILES, hydrogens last, ±0.4 kJ/mol)

| conformer | shape | energy above the lowest (kJ/mol) |
| --- | --- | --- |
| 1 | O1-C2-N3-C4 -1°; C2-N3-C4-C5 55°; O1-C2-C17-C18 29°; C20-C21-O22-H38 -178°; N3 on C4 equatorial; C5 on C4 axial | 0.0 |
| 2 | O1-C2-N3-C4 5°; C2-N3-C4-C5 53°; O1-C2-C17-C18 -23°; C20-C21-O22-H38 1°; N3 on C4 equatorial; C5 on C4 axial | 1.9 |
| 3 | O1-C2-N3-C4 6°; C2-N3-C4-C5 53°; O1-C2-C17-C18 -24°; C20-C21-O22-H38 180°; N3 on C4 equatorial; C5 on C4 axial | 4.3 |
| 4 | O1-C2-N3-C4 -2°; C2-N3-C4-C5 -180°; O1-C2-C17-C18 -158°; C20-C21-O22-H38 179°; N3 on C4 equatorial; C5 on C4 axial | 5.6 |
| 5 | O1-C2-N3-C4 2°; C2-N3-C4-C5 180°; O1-C2-C17-C18 -22°; C20-C21-O22-H38 1°; N3 on C4 equatorial; C5 on C4 axial | 7.0 |